Computed bonds broken and formed (isolated molecules, 298.15 K, bond dissociation enthalpies in kcal/mol, ±0.6 kcal/mol)

COC(=O)c1cccc(S(=O)(=O)NCN)c1 + C -> Cc1cccc(S(=O)(=O)NCN)c1 + COC=O: ΔH 7.7 kcal/mol
  broken: C-C in COC(=O)c1cccc(S(=O)(=O)NCN)c1 107.7, C-H in C 104.7
  formed: C-C in Cc1cccc(S(=O)(=O)NCN)c1 105.3, C-H in COC=O 99.4

CC(N=O)c1ccncc1 + [H][H] -> c1ccncc1 + CCN=O: ΔH -6.5 kcal/mol
  broken: C-C in CC(N=O)c1ccncc1 70.6, H-H in [H][H] 104.1
  formed: C-H in c1ccncc1 111.9, C-H in CCN=O 69.3

C=C(c1ccc(N)cc1)C1CO1 + O -> C=C(O)c1ccc(N)cc1 + C1CO1: ΔH 11.3 kcal/mol
  broken: C-C in C=C(c1ccc(N)cc1)C1CO1 99.8, O-H in O 118.6
  formed: C-O in C=C(O)c1ccc(N)cc1 103.2, C-H in C1CO1 103.9